Computed positions (Å), molecules relaxed and distorted. Atoms in the order of the SMILES, hydrogens last

C=C(C)/C=C\c1cccc([S@](C)=O)c1

Relaxed:
atom x y z
C1 -1.33 1.86 0.32
C2 -0.13 2.44 0.23
C3 0.19 3.47 -0.81
C4 0.95 2.17 1.20
C5 1.39 0.98 1.65
C6 0.97 -0.36 1.21
C7 0.84 -1.39 2.15
C8 0.44 -2.66 1.76
C9 0.17 -2.94 0.43
C10 0.32 -1.92 -0.50
S11 0.01 -2.29 -2.23
C12 -1.55 -1.39 -2.32
O13 -0.33 -3.73 -2.32
C14 0.73 -0.65 -0.13
H15 -2.12 2.10 -0.39
H16 -1.55 1.14 1.09
H17 0.48 4.41 -0.35
H18 -0.67 3.66 -1.46
H19 1.03 3.15 -1.43
H20 1.43 3.05 1.61
H21 2.15 1.00 2.43
H22 1.04 -1.18 3.19
H23 0.34 -3.44 2.51
H24 -0.13 -3.92 0.09
H25 -1.38 -0.34 -2.09
H26 -1.92 -1.51 -3.34
H27 -2.24 -1.84 -1.61
H28 0.87 0.12 -0.88

1.27 eV higher:
atom x y z
C1 -1.29 2.00 0.16
C2 -0.13 2.44 0.23
C3 0.19 3.47 -0.81
C4 0.95 2.17 1.20
C5 1.39 0.98 1.65
C6 0.97 -0.36 1.21
C7 0.84 -1.39 2.15
C8 0.44 -2.66 1.76
C9 0.17 -2.94 0.43
C10 0.32 -1.92 -0.50
S11 0.01 -2.29 -2.23
C12 -1.55 -1.39 -2.32
O13 -0.33 -3.73 -2.32
C14 0.73 -0.65 -0.13
H15 -2.12 2.10 -0.39
H16 -1.55 1.14 1.09
H17 0.48 4.41 -0.35
H18 -0.67 3.66 -1.46
H19 1.03 3.15 -1.43
H20 1.43 3.05 1.61
H21 2.15 1.00 2.43
H22 1.04 -1.18 3.19
H23 0.34 -3.44 2.51
H24 -0.13 -3.92 0.09
H25 -1.38 -0.34 -2.09
H26 -1.92 -1.51 -3.34
H27 -2.24 -1.84 -1.61
H28 0.87 0.12 -0.88

CS(=O)(=O)CC(=O)C(=O)O

Relaxed:
atom x y z
C1 -1.99 0.77 0.47
S2 -0.32 1.10 0.92
O3 -0.21 2.48 1.25
O4 0.12 0.09 1.84
C5 0.63 0.83 -0.60
C6 1.38 -0.46 -0.50
O7 2.58 -0.54 -0.33
C8 0.57 -1.75 -0.63
O9 -0.60 -1.75 -0.92
O10 1.28 -2.85 -0.42
H11 -2.06 -0.24 0.08
H12 -2.31 1.51 -0.25
H13 -2.56 0.87 1.39
H14 1.33 1.66 -0.65
H15 -0.05 0.84 -1.44
H16 2.19 -2.56 -0.22

3.09 eV higher:
atom x y z
C1 -1.89 0.77 0.49
S2 -0.27 1.22 0.94
O3 -0.25 2.52 1.15
O4 0.16 0.11 1.92
C5 0.66 1.00 -0.52
C6 1.36 -0.41 -0.48
O7 2.50 -0.49 -0.20
C8 0.55 -1.70 -0.71
O9 -0.52 -1.74 -0.76
O10 1.36 -2.84 -0.37
H11 -2.03 -0.27 0.11
H12 -2.20 1.44 -0.20
H13 -2.62 0.94 1.40
H14 1.27 1.73 -0.73
H15 -0.09 0.76 -1.38
H16 2.24 -2.53 -0.08